**Bond dissociation enthalpy by substituent (calculated, gas phase, 298.15 K, from a machine-learned potential, ±0.4 kcal/mol)**

| substituent | molecule | product | bond dissociation enthalpy (kcal/mol) |
| --- | --- | --- | --- |
| ethynyl | C#CCSSCF | C#C[CH2] + FCS[S] | 49.7 |
| methoxycarbonyl | COC(=O)CSSCF | [CH2]C(=O)OC + FCS[S] | 56.9 |
| carbamoyl | NC(=O)CSSCF | [CH2]C(N)=O + FCS[S] | 58.7 |
| hydroxy | OCSSCF | [CH2]O + FCS[S] | 62.3 |
| H | CSSCF | [CH3] + FCS[S] | 62.5 |
| methoxymethyl | COCCSSCF | [CH2]COC + FCS[S] | 63.4 |